A relaxed molecule: calculated positions (Å); atoms in the order of the SMILES, hydrogens last

# C=C[C@@H](CO)OC/C=C\O

Bonds of each atom but hydrogen, with their lengths:
C1: C2 1.34, H11 1.08, H12 1.09
C2: C1 1.34, C3 1.49, H13 1.08
C3: C2 1.49, C4 1.52, O6 1.44, H14 1.09
C4: C3 1.52, O5 1.41, H15 1.08, H16 1.09
O5: C4 1.41, H17 0.96
O6: C3 1.44, C7 1.43
C7: O6 1.43, C8 1.49, H18 1.09, H19 1.09
C8: C7 1.49, C9 1.34, H20 1.08
C9: C8 1.34, O10 1.35, H21 1.08
O10: C9 1.35, H22 0.98

Double bonds: C1=C2, C8=C9

atom x y z
C1 2.64 1.40 0.21
C2 1.56 1.02 -0.48
C3 0.17 1.11 0.05
C4 -0.71 2.02 -0.79
O5 -2.01 2.11 -0.26
O6 -0.48 -0.17 0.02
C7 -0.03 -1.06 1.04
C8 -0.65 -2.40 0.86
C9 -1.24 -2.88 -0.24
O10 -1.40 -2.24 -1.42
H11 3.63 1.35 -0.21
H12 2.55 1.79 1.22
H13 1.67 0.63 -1.48
H14 0.18 1.47 1.08
H15 -0.29 3.02 -0.79
H16 -0.72 1.65 -1.82
H17 -2.32 1.21 -0.14
H18 -0.29 -0.64 2.01
H19 1.06 -1.13 1.00
H20 -0.61 -3.06 1.72
H21 -1.64 -3.88 -0.27
H22 -1.07 -1.33 -1.30